Calculated isomers of C6H11NO4 (isolated molecules, 298.15 K, ±0.9 kJ/mol):

isomer	ΔH relative to the lowest isomer listed (kJ/mol)
COO[C@@H]1CCC[C@H]1[N+](=O)[O-]	0.0
COO[C@@H]1CCC[C@@H]1[N+](=O)[O-]	3.3